# Isomers (calculated, isolated molecules, 298.15 K)

## C14H18N4O2S2 (±0.014 eV)

isomer: enthalpy above the lowest of these (eV)
NC(=O)CS[C@@H]1c2cnncc2[C@H]1C(=O)N[C@@H]1CCCCS1: 0.000
NC(=O)CS[C@@H]1c2cnncc2[C@@H]1C(=O)N[C@H]1CCCCS1: 0.039
NC(=O)CS[C@@H]1c2cnncc2[C@H]1C(=O)N[C@H]1CCCCS1: 0.051
NC(=O)CS[C@@H]1c2cnncc2[C@@H]1C(=O)N[C@@H]1CCCCS1: 0.150

## C7H7ClO2S (±0.02 eV)

O=C(O)[C@@H](CCl)c1cccs1: 0.000
CS(=O)(=O)c1cccc(Cl)c1: 0.728
CS(=O)(=O)c1ccccc1Cl: 0.850
S=C(CCl)OCc1ccco1: 1.702

## C12H18ClNOSi (±0.03 eV)

C[Si](C)(C)CNC(=O)Cc1ccc(Cl)cc1: 0.000
C[Si](C)(C)CN(C=O)Cc1ccc(Cl)cc1: 0.402
C[Si](C)(C)CC(=N)OCc1ccc(Cl)cc1: 0.512